Conformers of CC/C=C/c1cccc(B(O)O)c1, calculated (gas phase, atoms numbered as in the SMILES, hydrogens last, machine-learned potential, ±0.1 kcal/mol)

| conformer | shape | relative energy (kcal/mol) |
| --- | --- | --- |
| 1 | C1-C2-C3-C4 -120°; C3-C4-C5-C6 -8°; C8-C9-B10-O11 0°; C9-B10-O11-H24 0°; C9-B10-O12-H25 -180° | 0.00 |
| 2 | C1-C2-C3-C4 119°; C3-C4-C5-C6 166°; C8-C9-B10-O11 -178°; C9-B10-O11-H24 -180°; C9-B10-O12-H25 0° | 0.00 |
| 3 | C1-C2-C3-C4 -120°; C3-C4-C5-C6 -8°; C8-C9-B10-O11 2°; C9-B10-O11-H24 -180°; C9-B10-O12-H25 1° | 0.07 |